Computed torsional profiles (gas phase, the rest relaxed at each angle, atoms numbered as in the SMILES, hydrogens last, ±0.1 kcal/mol)

CN(C)C=N:

C1-N2-C4-N5 angle (degrees),torsional energy (kcal/mol)
0,0.1
30,1.4
60,6.8
90,9.6
120,3.3
150,0.1
180,0.3
210,0.1
240,3.3
270,9.6
300,6.8
330,1.4

N[C@@H]1CN1:

H5-N1-C2-C3 angle (degrees),torsional energy (kcal/mol)
0,0.8
30,0.0
60,0.9
90,2.3
120,1.9
150,1.5
180,2.4
210,3.7
240,3.0
270,1.4
300,1.2
330,1.7

Cc1ccc([C@@H]2C=CCC2)cc1:

C4-C5-C6-C7 angle (degrees),torsional energy (kcal/mol)
0,0.8
30,0.1
60,0.2
90,0.9
120,2.1
150,2.5
180,0.8
210,0.0
240,0.2
270,0.8
300,2.1
330,2.4

O=C1C[C@@H](CF)CO1:

C3-C4-C5-F6 angle (degrees),torsional energy (kcal/mol)
0,5.2
30,2.9
60,1.4
90,3.9
120,5.1
150,1.7
180,0.0
210,2.6
240,4.5
270,2.1
300,0.4
330,3.1

CC(C)CCl:

C1-C2-C4-Cl5 angle (degrees),torsional energy (kcal/mol)
0,5.6
30,2.8
60,0.0
90,1.7
120,3.9
150,1.4
180,0.1
210,1.4
240,3.9
270,1.7
300,0.0
330,2.8